Computed deprotonation enthalpies of OCCC1OCOO1 (gas phase, 298.15 K, ±0.02 eV)

ion formed: atom; deprotonation enthalpy (eV)
[O-]CCC1OCOO1: O; 16.054